Calculated deprotonation enthalpies (isolated molecules, 298.15 K, from a machine-learned potential, ±0.5 kcal/mol):

C=C(CN)COC=CN(C)C:

ion formed,atom,deprotonation enthalpy (kcal/mol)
C=C(C[NH-])COC=CN(C)C,N,389.5

C=C(CN)COC=CS(C)=O:

ion formed,atom,deprotonation enthalpy (kcal/mol)
C=C(CN)COC=CS([CH2-])=O,C,372.6
C=C(C[NH-])COC=CS(C)=O,N,375.8

C=C(CN)COC=C[N+](=O)[O-]:

ion formed,atom,deprotonation enthalpy (kcal/mol)
C=C(C[NH-])COC=C[N+](=O)[O-],N,376.0

C=C(CO)COC=Cc1cccs1:

ion formed,atom,deprotonation enthalpy (kcal/mol)
C=C(C[O-])COC=Cc1cccs1,O,364.0

C=C(COC=CB(O)O)[N+](=O)[O-]:

ion formed,atom,deprotonation enthalpy (kcal/mol)
C=C(COC=CB([O-])O)[N+](=O)[O-],O,351.4

C=C(COC=CB(O)O)c1ccc(OC)cc1:

ion formed,atom,deprotonation enthalpy (kcal/mol)
C=C(COC=CB([O-])O)c1ccc(OC)cc1,O,363.2

C=C(COC=CB(O)O)c1ccncc1:

ion formed,atom,deprotonation enthalpy (kcal/mol)
C=C(COC=CB([O-])O)c1ccncc1,O,354.8